Computed acidities of CPO (isolated molecules, 298.15 K, machine-learned potential, ±0.016 eV):

{"ion_formed": "CP[O-]", "atom": "O", "deprotonation_enthalpy_ev": 15.362}